Relaxed molecules: calculated positions (Å); atoms in the order of the SMILES, hydrogens last

{"atoms": ["C", "C", "C", "C", "O", "C", "S", "C", "C", "O", "O", "H", "H", "H", "H", "H", "H", "H", "H", "H", "H", "H", "H"],
 "positions": [[0.57, 0.803, -2.944], [0.361, 0.208, -1.557], [-0.048, -1.256, -1.632], [-0.685, 1.035, -0.836], [-0.889, 0.571, 0.513], [-0.083, 1.004, 1.472], [1.099, 2.118, 1.342], [-0.411, 0.294, 2.755], [0.127, -1.116, 2.751], [0.728, -1.644, 1.857], [-0.153, -1.731, 3.916], [1.324, 0.24, -3.49], [-0.354, 0.768, -3.523], [0.898, 1.841, -2.888], [1.293, 0.289, -0.993], [-0.18, -1.679, -0.639], [0.715, -1.837, -2.149], [-0.984, -1.363, -2.186], [-0.408, 2.089, -0.803], [-1.66, 0.921, -1.307], [-1.493, 0.238, 2.886], [0.014, 0.826, 3.601], [0.221, -2.618, 3.852]]}

Bonds of each atom but hydrogen, with their lengths:
C1: C2 1.524, H12 1.088, H13 1.091, H14 1.090
C2: C1 1.524, C3 1.522, C4 1.516, H15 1.092
C3: C2 1.522, H16 1.087, H17 1.090, H18 1.093
C4: C2 1.516, O5 1.441, H19 1.090, H20 1.089
O5: C4 1.441, C6 1.325
C6: O5 1.325, S7 1.629, C8 1.503
S7: C6 1.629
C8: C6 1.503, C9 1.509, H21 1.091, H22 1.086
C9: C8 1.509, O10 1.200, O11 1.347
O10: C9 1.200
O11: C9 1.347, H23 0.965

Double bonds: C6=S7, C9=O10

SMILES: CC(C)COC(=S)CC(=O)O


{"atoms": ["C", "C", "C", "C", "C", "C", "C", "C", "O", "C", "C", "C", "C", "C", "C", "C", "H", "H", "H", "H", "H", "H", "H", "H", "H", "H", "H", "H", "H", "H", "H", "H"],
 "positions": [[-1.657, -0.541, 3.658], [-1.655, 0.422, 2.724], [-1.197, 0.178, 1.37], [-1.213, 1.06, 0.345], [-1.799, 2.419, 0.423], [-3.056, 2.605, 0.836], [-0.919, 3.557, -0.007], [-0.716, 0.641, -1.0], [-1.198, 1.139, -2.004], [0.358, -0.39, -1.121], [1.394, -0.512, -0.193], [2.413, -1.433, -0.398], [2.415, -2.265, -1.518], [3.499, -3.286, -1.712], [1.378, -2.133, -2.444], [0.368, -1.201, -2.257], [-1.343, -1.549, 3.42], [-1.976, -0.342, 4.669], [-1.982, 1.421, 2.976], [-0.793, -0.81, 1.184], [-3.688, 1.772, 1.107], [-3.482, 3.598, 0.885], [-0.002, 3.58, 0.584], [-0.637, 3.442, -1.053], [-1.433, 4.509, 0.112], [1.417, 0.129, 0.676], [3.22, -1.505, 0.319], [3.275, -4.196, -1.154], [4.458, -2.91, -1.358], [3.601, -3.555, -2.761], [1.37, -2.762, -3.325], [-0.419, -1.081, -2.987]]}

Bonds of each atom but hydrogen, with their lengths:
C1: C2 1.342, H17 1.082, H18 1.079
C2: C1 1.342, C3 1.450, H19 1.081
C3: C2 1.450, C4 1.352, H20 1.083
C4: C3 1.352, C5 1.482, C8 1.494
C5: C4 1.482, C6 1.336, C7 1.501
C6: C5 1.336, H21 1.080, H22 1.082
C7: C5 1.501, H23 1.091, H24 1.089, H25 1.088
C8: C4 1.494, O9 1.220, C10 1.494
O9: C8 1.220
C10: C8 1.494, C11 1.396, C16 1.396
C11: C10 1.396, C12 1.389, H26 1.080
C12: C11 1.389, C13 1.395, H27 1.082
C13: C12 1.395, C14 1.502, C15 1.397
C14: C13 1.502, H28 1.091, H29 1.089, H30 1.088
C15: C13 1.397, C16 1.387, H31 1.083
C16: C10 1.396, C15 1.387, H32 1.080

Double bonds: C1=C2, C3=C4, C5=C6, C8=O9
Aromatic bonds: C10:C11, C10:C16, C11:C12, C12:C13, C13:C15, C15:C16

SMILES: C=C/C=C(\C(=C)C)C(=O)c1ccc(C)cc1